Electron affinities of radicals, computed (isolated molecules, 298.15 K, machine-learned potential, ±0.5 kcal/mol)

radical,anion,electron affinity (kcal/mol)
CC(=O)Oc1nc(C[NH])cs1,CC(=O)Oc1nc(C[NH-])cs1,25.9
CC(=O)Oc1nc([NH])cs1,CC(=O)Oc1nc([NH-])cs1,41.9
[CH2]C(=O)c1csc(OC(C)=O)n1,[CH2-]C(=O)c1csc(OC(C)=O)n1,52.5
[CH2]C(=O)Oc1csc(S)n1,[CH2-]C(=O)Oc1csc(S)n1,53.8
[CH2]C(=O)Oc1csc(F)n1,[CH2-]C(=O)Oc1csc(F)n1,55.3
CC(=O)Oc1nc(C[O])cs1,CC(=O)Oc1nc(C[O-])cs1,55.4
[CH2]C(=O)Oc1nc(C(C)C)cs1,[CH2-]C(=O)Oc1nc(C(C)C)cs1,58.5
[CH2]C(=O)Oc1nc(N)cs1,[CH2-]C(=O)Oc1nc(N)cs1,59.9
[CH2]C(=O)Oc1nc(C)cs1,[CH2-]C(=O)Oc1nc(C)cs1,60.1
[CH2]C(=O)Oc1nc(C(C)(C)C)cs1,[CH2-]C(=O)Oc1nc(C(C)(C)C)cs1,60.8
[CH2]C(=O)Oc1nc(Cc2ccccc2)cs1,[CH2-]C(=O)Oc1nc(Cc2ccccc2)cs1,61.3
[CH2]C(=O)Oc1nc(CN)cs1,[CH2-]C(=O)Oc1nc(CN)cs1,61.5
CC(=O)Oc1csc([S])n1,CC(=O)Oc1csc([S-])n1,68.9
CC(=O)Oc1nc(C([NH])=O)cs1,CC(=O)Oc1nc(C([NH-])=O)cs1,75.0